Relaxed molecules, computed positions (Å). Atoms in the order of the SMILES, hydrogens last

# CSC[C@@H](O)[C@@H](O)c1cccs1

atom x y z
C1 -1.022 3.744 0.543
S2 -1.770 2.201 1.099
C3 -0.933 1.028 0.012
C4 0.548 0.891 0.324
O5 0.764 0.558 1.684
C6 1.229 -0.204 -0.492
O7 2.599 -0.264 -0.133
C8 0.550 -1.541 -0.408
C9 0.155 -2.303 -1.473
C10 -0.420 -3.546 -1.092
C11 -0.444 -3.703 0.263
S12 0.212 -2.348 1.077
H13 0.040 3.782 0.769
H14 -1.182 3.876 -0.525
H15 -1.525 4.546 1.078
H16 -1.081 1.323 -1.029
H17 -1.436 0.074 0.173
H18 1.066 1.827 0.088
H19 0.136 1.074 2.206
H20 1.209 0.092 -1.542
H21 2.631 -0.300 0.828
H22 0.287 -1.984 -2.497
H23 -0.793 -4.282 -1.787
H24 -0.820 -4.539 0.829

Bonds of each atom but hydrogen, with their lengths:
C1: S2 1.803, H13 1.086, H14 1.088, H15 1.087
S2: C1 1.803, C3 1.805
C3: S2 1.805, C4 1.520, H16 1.092, H17 1.090
C4: C3 1.520, O5 1.417, C6 1.526, H18 1.095
O5: C4 1.417, H19 0.966
C6: C4 1.526, O7 1.418, C8 1.502, H20 1.091
O7: C6 1.418, H21 0.962
C8: C6 1.502, C9 1.368, S12 1.724
C9: C8 1.368, C10 1.422, H22 1.081
C10: C9 1.422, C11 1.364, H23 1.079
C11: C10 1.364, S12 1.711, H24 1.077
S12: C8 1.724, C11 1.711

C4 [C@@H]: H18, O5, C6 clockwise seen from C3
C6 [C@@H]: H20, O7, C8 clockwise seen from C4

# O=C(/C=C/c1ccc(Cl)cc1)OCC(F)F

atom x y z
O1 -0.563 1.180 2.294
C2 -0.845 1.313 1.128
C3 -0.484 0.396 0.035
C4 0.222 -0.708 0.310
C5 0.667 -1.723 -0.641
C6 0.415 -1.640 -2.016
C7 0.855 -2.629 -2.880
C8 1.559 -3.717 -2.370
Cl9 2.104 -4.953 -3.449
C10 1.826 -3.824 -1.014
C11 1.378 -2.825 -0.160
O12 -1.553 2.363 0.655
C13 -1.982 3.295 1.644
C14 -0.858 4.218 2.048
F15 -0.453 4.947 0.979
F16 -1.345 5.083 2.973
H17 -0.812 0.666 -0.957
H18 0.492 -0.871 1.349
H19 -0.129 -0.799 -2.420
H20 0.662 -2.566 -3.940
H21 2.374 -4.674 -0.637
H22 1.583 -2.899 0.899
H23 -2.771 3.883 1.185
H24 -2.349 2.776 2.526
H25 0.005 3.704 2.463

Bonds of each atom but hydrogen, with their lengths:
O1: C2 1.207
C2: O1 1.207, C3 1.472, O12 1.352
C3: C2 1.472, C4 1.339, H17 1.079
C4: C3 1.339, C5 1.460, H18 1.086
C5: C4 1.460, C6 1.400, C11 1.397
C6: C5 1.400, C7 1.385, H19 1.080
C7: C6 1.385, C8 1.393, H20 1.079
C8: C7 1.393, Cl9 1.729, C10 1.386
Cl9: C8 1.729
C10: C8 1.386, C11 1.389, H21 1.079
C11: C5 1.397, C10 1.389, H22 1.081
O12: C2 1.352, C13 1.425
C13: O12 1.425, C14 1.509, H23 1.086, H24 1.087
C14: C13 1.509, F15 1.356, F16 1.357, H25 1.087
F15: C14 1.356
F16: C14 1.357

C3=C4 E: C2 and C5 on opposite sides

# CSc1cc(C2CC2)[nH]n1

atom x y z
C1 2.620 -0.433 3.215
S2 0.989 -1.135 2.932
C3 0.567 -0.315 1.450
C4 -0.645 -0.476 0.738
C5 -0.530 0.364 -0.347
C6 -1.450 0.670 -1.457
C7 -1.099 0.222 -2.856
C8 -2.207 -0.455 -2.104
N9 0.683 0.954 -0.233
N10 1.377 0.555 0.858
H11 2.978 -0.872 4.143
H12 2.555 0.646 3.313
H13 3.290 -0.685 2.399
H14 -1.479 -1.107 0.985
H15 -1.974 1.613 -1.378
H16 -1.362 0.876 -3.672
H17 -0.176 -0.324 -2.979
H18 -3.222 -0.262 -2.413
H19 -2.018 -1.449 -1.729
H20 1.101 1.611 -0.864

Bonds of each atom but hydrogen, with their lengths:
C1: S2 1.798, H11 1.087, H12 1.085, H13 1.085
S2: C1 1.798, C3 1.746
C3: S2 1.746, C4 1.415, N10 1.328
C4: C3 1.415, C5 1.377, H14 1.075
C5: C4 1.377, C6 1.474, N9 1.354
C6: C5 1.474, C7 1.510, C8 1.502, H15 1.082
C7: C6 1.510, C8 1.500, H16 1.078, H17 1.079
C8: C6 1.502, C7 1.500, H18 1.078, H19 1.079
N9: C5 1.354, N10 1.353, H20 1.002
N10: C3 1.328, N9 1.353